# Geometry, computed (gas phase, Å, at the energy minimum)

21
C7H12ClN
C -0.59 1.61 -1.63
N 0.85 -0.81 2.27
H -0.93 0.81 1.06
H 1.46 1.98 -1.91
H 1.64 0.76 0.42
C 0.57 -1.58 1.06
H -0.00 -0.57 2.75
Cl 2.57 -0.54 -1.27
H -2.13 0.14 -1.66
C -1.15 0.10 0.26
C 0.71 1.38 -1.41
H -1.90 -0.60 0.65
H -0.08 -1.30 -0.96
H -0.87 2.38 -2.34
C 1.20 0.33 -0.47
C 0.12 -0.67 -0.08
H -2.48 1.53 -0.66
H 1.40 -1.35 2.91
C -1.68 0.85 -0.95
H 1.49 -2.09 0.76
H -0.19 -2.35 1.20
SMILES: NC[C@H]1CCC=C[C@@H]1Cl